Reaction enthalpies from bond strengths (calculated, gas phase, 298.15 K, bond dissociation enthalpies in kJ/mol, ±2 kJ/mol)

COC(=O)CS(C)=O + OO -> O + COC(=O)CS(=O)CO; broken H-C in COC(=O)CS(C)=O 428, O-O in OO 210; formed H-O in O 496, C-O in COC(=O)CS(=O)CO 405; ΔH 638 - 901 = -263 kJ/mol

C=CC(=O)CCO + BrBr -> OCBr + C=CC(=O)CBr; broken C-C in C=CC(=O)CCO 350, Br-Br in BrBr 192; formed C-Br in OCBr 287, C-Br in C=CC(=O)CBr 262; ΔH 542 - 549 = -7 kJ/mol